**(GaN)20 clusters by shape (machine-learned potential, ±0.017 eV), computed**

shape                         neighbours per atom  length × width × height (Å)  energy above the lowest of the shapes tried (eV)
stack of 5 rings of 8 atoms   3.6                  7.9 × 4.9 × 4.9              8.04
hollow cage                   3.0                  8.4 × 7.7 × 5.0              0.00
stack of 4 rings of 10 atoms  3.5                  6.5 × 6.2 × 6.0              9.71

Lowest (Å):
40
Ga20N20
N       2.283     -0.080      3.406
Ga      0.649     -0.492      4.306
Ga      2.048     -1.765      2.611
N       0.567     -2.269      3.697
Ga      2.066      1.230      2.136
N      -0.784      0.590      4.588
Ga     -0.553      2.129      3.515
N       0.988      2.709      2.653
N       2.436     -2.312      0.899
N       2.512      0.884      0.340
Ga      2.479     -0.876     -0.317
Ga     -0.839     -2.589      2.531
Ga      1.178     -3.586      0.428
N      -0.486     -3.905      1.306
Ga     -2.083      0.160      3.241
N      -2.184     -1.309      2.142
N      -2.266      1.944      2.714
Ga      0.439      3.656      1.178
Ga     -2.220      2.269      0.907
N      -1.321      3.821      0.455
Ga      2.221      2.260     -0.905
N       1.325      3.816     -0.461
N       2.178     -1.325     -2.119
N       2.266      1.925     -2.709
Ga      2.080      0.139     -3.227
N       0.475     -3.913     -1.270
Ga      0.831     -2.604     -2.501
Ga     -1.188     -3.586     -0.393
Ga     -2.484     -0.870      0.337
N      -2.444     -2.312     -0.871
N      -2.512      0.887     -0.330
Ga     -0.436      3.651     -1.183
N      -0.986      2.698     -2.653
Ga     -2.066      1.223     -2.127
Ga      0.553      2.109     -3.512
N       0.782      0.564     -4.576
N      -0.574     -2.288     -3.669
Ga     -0.653     -0.514     -4.289
Ga     -2.054     -1.774     -2.587
N      -2.287     -0.094     -3.391